**Bonds broken and formed (computed, isolated molecules, 298.15 K, bond dissociation enthalpies in kJ/mol, ±3 kJ/mol)**

CS(=O)(=O)CC(O)(C#N)c1ccc([N+](=O)[O-])cc1 + S (hydrogen sulfide) -> CS(=O)(=O)CC(O)(S)C#N + O=[N+]([O-])c1ccccc1 (nitrobenzene): ΔH 34 kJ/mol
  broken: C-C in CS(=O)(=O)CC(O)(C#N)c1ccc([N+](=O)[O-])cc1 366, S-H in S (hydrogen sulfide) 380
  formed: C-S in CS(=O)(=O)CC(O)(S)C#N 238, C-H in O=[N+]([O-])c1ccccc1 (nitrobenzene) 474